# Conformers of CC(=O)CCC(Br)Br (calculated, gas phase, atoms numbered as in the SMILES, hydrogens last, machine-learned potential, ±0.4 kJ/mol)

conformer: shape, ΔE (kJ/mol)
- 1: C1-C2-C4-C5 -177°; C2-C4-C5-C6 64°; C4-C5-C6-Br7 -178°, 0.0
- 2: C1-C2-C4-C5 -180°; C2-C4-C5-C6 180°; C4-C5-C6-Br7 62°, 2.7
- 3: C1-C2-C4-C5 180°; C2-C4-C5-C6 176°; C4-C5-C6-Br7 -173°, 5.5
- 4: C1-C2-C4-C5 153°; C2-C4-C5-C6 -95°; C4-C5-C6-Br7 -68°, 6.9
- 5: C1-C2-C4-C5 -89°; C2-C4-C5-C6 -177°; C4-C5-C6-Br7 -64°, 10.8